# Reaction energies (calculated, isolated molecules, 298.15 K, from a machine-learned potential, ±2 kJ/mol)

reaction: reaction enthalpy (kJ/mol) | Gibbs energy of reaction (kJ/mol) | log10 K
FC(F)C1C=N1 + ClCl (chlorine) → FC(F)(Cl)C1C=N1 + Cl (hydrogen chloride): -123 | -120 | 21.0
FC(F)C1C=N1 + C (methane) → CC1C=N1 + FCF: 27 | 21 | -3.6
FC(F)C1C=N1 + ClCl (chlorine) → FC(F)C1(Cl)C=N1 + Cl (hydrogen chloride): -121 | -118 | 20.6
FC(F)C1C=N1 + [H][H] (hydrogen) → FC(F)C1CN1: -151 | -113 | 19.7
O=CCC(S)CF + C (methane) → CCF + O=CCCS: 15 | 5 | -0.8
O=CCC(S)CF + OO (hydrogen peroxide) → O=C(O)CC(S)CF + O (water): -372 | -366 | 64.1
O=CCC(S)CF + [H][H] (hydrogen) → OCCC(S)CF: -71 | -35 | 6.1
O=CCC(S)CF + ClCl (chlorine) → O=CCC(S)(Cl)CF + Cl (hydrogen chloride): -115 | -111 | 19.4